# Computed bond strengths (gas phase, 298.15 K, some bonds left out, ±0.5 kcal/mol)

## CN(C=C[SiH3])CC(C)(C)C

bond: radicals formed, bond dissociation enthalpy (kcal/mol)
- C-N: [CH3] + CC(C)(C)C[N]C=C[SiH3], 69.2
- C-N: C[N]CC(C)(C)C + [CH]=C[SiH3], 95.2
- C-Si: [CH]=CN(C)CC(C)(C)C + [SiH3], 102.6
- C-N: C[N]C=C[SiH3] + [CH2]C(C)(C)C, 71.8
- C-C: [CH2]N(C)C=C[SiH3] + C[C](C)C, 77.7
- C-C: C[C](C)CN(C)C=C[SiH3] + [CH3], 86.8
- C-H: [CH2]N(C=C[SiH3])CC(C)(C)C + [H], 90.7
- C-H: CN([C]=C[SiH3])CC(C)(C)C + [H], 105.6
- C-H: CN(C=[C][SiH3])CC(C)(C)C + [H], 106.3
- Si-H: CN(C=C[SiH2])CC(C)(C)C + [H], 89.5
- C-H: [CH2]C(C)(C)CN(C)C=C[SiH3] + [H], 102.2

## CN(C=C[Si](C)(C)C)CCC#N

- C-N: [CH3] + C[Si](C)(C)C=C[N]CCC#N, 69.6
- C-N: C[N]CCC#N + [CH]=C[Si](C)(C)C, 94.3
- C-Si: [CH]=CN(C)CCC#N + C[Si](C)C, 105.7
- C-Si: CN(C=C[Si](C)C)CCC#N + [CH3], 90.9
- C-N: C[N]C=C[Si](C)(C)C + [CH2]CC#N, 71.0
- C-C: [CH2]N(C)C=C[Si](C)(C)C + [CH2]C#N, 73.3
- C-C: [CH2]CN(C)C=C[Si](C)(C)C + [C]#N, 120.9
- C-H: [CH2]N(C=C[Si](C)(C)C)CCC#N + [H], 91.0
- C-H: CN([C]=C[Si](C)(C)C)CCC#N + [H], 106.0
- C-H: CN(C=[C][Si](C)(C)C)CCC#N + [H], 104.6
- C-H: [CH2][Si](C)(C)C=CN(C)CCC#N + [H], 101.2
- C-H: CN([CH]CC#N)C=C[Si](C)(C)C + [H], 91.0
- C-H: CN(C=C[Si](C)(C)C)C[CH]C#N + [H], 93.4

## CN(C=C[Si](C)(C)C)CN

- C-N: [CH3] + C[Si](C)(C)C=C[N]CN, 70.5
- C-N: C[N]CN + [CH]=C[Si](C)(C)C, 95.4
- C-Si: [CH]=CN(C)CN + C[Si](C)C, 105.6
- C-Si: CN(C=C[Si](C)C)CN + [CH3], 90.8
- C-N: C[N]C=C[Si](C)(C)C + [CH2]N, 66.7
- C-N: [CH2]N(C)C=C[Si](C)(C)C + [NH2], 79.8
- C-H: [CH2]N(C=C[Si](C)(C)C)CN + [H], 91.5
- C-H: CN([C]=C[Si](C)(C)C)CN + [H], 106.2
- C-H: CN(C=[C][Si](C)(C)C)CN + [H], 104.6
- C-H: [CH2][Si](C)(C)C=CN(C)CN + [H], 101.2
- C-H: CN([CH]N)C=C[Si](C)(C)C + [H], 92.0
- N-H: CN(C=C[Si](C)(C)C)C[NH] + [H], 101.8

## CN(C=C[Si](C)(C)C)CS(C)=O

- C-N: [CH3] + CS(=O)C[N]C=C[Si](C)(C)C, 69.8
- C-N: C[N]CS(C)=O + [CH]=C[Si](C)(C)C, 93.5
- C-Si: [CH]=CN(C)CS(C)=O + C[Si](C)C, 106.2
- C-Si: CN(C=C[Si](C)C)CS(C)=O + [CH3], 91.5
- C-N: C[N]C=C[Si](C)(C)C + [CH2]S(C)=O, 70.5
- C-S: [CH2]N(C)C=C[Si](C)(C)C + C[S]=O, 44.8
- C-S: CN(C=C[Si](C)(C)C)C[S]=O + [CH3], 55.3
- C-H: [CH2]N(C=C[Si](C)(C)C)CS(C)=O + [H], 92.1
- C-H: CN([C]=C[Si](C)(C)C)CS(C)=O + [H], 106.3
- C-H: CN(C=[C][Si](C)(C)C)CS(C)=O + [H], 105.3
- C-H: [CH2][Si](C)(C)C=CN(C)CS(C)=O + [H], 101.2
- C-H: CN([CH]S(C)=O)C=C[Si](C)(C)C + [H], 89.9
- C-H: [CH2]S(=O)CN(C)C=C[Si](C)(C)C + [H], 99.6